Conformers, computed (isolated molecules, atoms numbered as in the SMILES, hydrogens last, ±0.1 kcal/mol)

N[C@H](C(=O)NCB(O)O)[N+](=O)[O-]:

conformer: shape | relative energy (kcal/mol)
- 1: H13-N1-C2-C3 38°; N1-C2-C3-O4 -19°; C2-C3-N5-C6 -180°; C3-N5-C6-B7 -64°; N5-C6-B7-O8 51°; hydrogen bond O8-H···O4 1.87 Å | 0.00
- 2: H13-N1-C2-C3 162°; N1-C2-C3-O4 -22°; C2-C3-N5-C6 175°; C3-N5-C6-B7 -174°; N5-C6-B7-O8 -178° | 4.25
- 3: H13-N1-C2-C3 36°; N1-C2-C3-O4 -17°; C2-C3-N5-C6 170°; C3-N5-C6-B7 -50°; N5-C6-B7-O8 -32° | 4.71
- 4: H13-N1-C2-C3 62°; N1-C2-C3-O4 100°; C2-C3-N5-C6 178°; C3-N5-C6-B7 40°; N5-C6-B7-O8 -138°; hydrogen bond N5-H···O11 2.22 Å | 7.71

CC(=O)N/C=C\C(=O)CC(F)(F)F:

- 1: C1-C2-N4-C5 -177°; C2-N4-C5-C6 -180°; C5-C6-C7-O8 1°; C6-C7-C9-C10 76°; C7-C9-C10-F11 -64°; hydrogen bond N4-H···O8 1.92 Å | 0.00
- 2: C1-C2-N4-C5 -178°; C2-N4-C5-C6 -179°; C5-C6-C7-O8 -2°; C6-C7-C9-C10 -73°; C7-C9-C10-F11 -174°; hydrogen bond N4-H···O8 1.92 Å | 0.07
- 3: C1-C2-N4-C5 178°; C2-N4-C5-C6 180°; C5-C6-C7-O8 -1°; C6-C7-C9-C10 -180°; C7-C9-C10-F11 61°; hydrogen bond N4-H···O8 1.93 Å | 0.54
- 4: C1-C2-N4-C5 1°; C2-N4-C5-C6 179°; C5-C6-C7-O8 -1°; C6-C7-C9-C10 -72°; C7-C9-C10-F11 -54°; hydrogen bond N4-H···O8 1.95 Å | 3.09
- 5: C1-C2-N4-C5 0°; C2-N4-C5-C6 -180°; C5-C6-C7-O8 0°; C6-C7-C9-C10 -179°; C7-C9-C10-F11 180°; hydrogen bond N4-H···O8 1.96 Å | 3.94

COc1ccc([C@H]2CCC=C[C@H]2C#N)cc1:

- 1: C1-O2-C3-C4 179°; C5-C6-C7-C8 146° | 0.00
- 2: C1-O2-C3-C4 180°; C5-C6-C7-C8 -39° | 0.20
- 3: C1-O2-C3-C4 -1°; C5-C6-C7-C8 -92° | 1.66
- 4: C1-O2-C3-C4 -179°; C5-C6-C7-C8 -89° | 1.86

COc1ccc([C@H]2CCC=C[C@@H]2C#N)cc1:

- 1: C1-O2-C3-C4 -180°; C5-C6-C7-C8 -53° | 0.00
- 2: C1-O2-C3-C4 179°; C5-C6-C7-C8 129° | 0.27
- 3: C1-O2-C3-C4 1°; C5-C6-C7-C8 -101° | 1.00
- 4: C1-O2-C3-C4 179°; C5-C6-C7-C8 -96° | 1.11